## Geometry (calculated, gas phase, Å, at the energy minimum)

18
C6H9NO2
H -1.449 3.262 1.503
H -2.486 2.390 0.246
H -2.013 0.113 -0.335
H 2.221 -0.359 -0.635
C 1.428 -1.984 0.610
C 0.034 -0.269 -0.671
H -1.221 -0.812 0.951
H -0.035 1.287 1.726
H 0.681 -0.226 -3.568
C -0.877 1.289 1.044
H 0.532 -2.576 0.745
O 1.437 -0.741 1.304
C -1.106 0.027 0.260
C -1.644 2.370 0.926
O 0.970 -0.424 -2.675
N -0.178 -0.108 -1.921
C 1.339 -0.717 -0.123
H 2.366 -2.523 0.614

Structure: C=CC/C(=N/O)[C@@H]1CO1

18
C6H9NO2
C -0.001 -0.211 0.628
H -2.153 -0.430 2.356
H 0.090 -1.269 -1.204
H 1.564 1.585 -3.036
C 1.087 0.751 -2.543
C -1.408 0.202 0.398
H 0.344 0.198 -3.101
O 1.797 -0.448 1.904
H 1.538 -1.420 -0.195
N 0.453 -0.054 1.812
O -2.343 -0.879 0.283
H 1.983 -0.306 2.835
C 1.409 0.409 -1.296
H -3.309 0.646 1.407
C 0.775 -0.730 -0.550
H 2.155 0.977 -0.753
C -2.437 0.005 1.408
H -1.544 0.974 -0.352

Structure: C=CC/C(=N\O)[C@@H]1CO1

26
C11H10F3NO
H 1.631 -0.614 3.395
C -1.340 -1.702 -1.730
C 0.056 0.357 -0.471
C -2.120 -2.798 -2.393
F -2.063 -2.716 -3.726
N 0.528 2.635 -0.195
C 0.803 1.444 0.198
H 0.750 0.525 4.552
H 2.632 1.841 1.168
H 0.311 -1.044 1.142
C -0.502 0.551 -1.738
O 1.279 3.591 0.500
H 0.982 4.410 0.099
F -3.418 -2.756 -2.057
C 1.199 1.310 2.651
C 1.190 0.357 3.580
H 0.755 2.276 2.857
H -1.612 -0.320 -3.350
H 2.188 0.133 1.165
H -0.375 1.505 -2.227
H -0.912 -2.862 0.021
C -0.099 -0.881 0.155
C -1.196 -0.471 -2.365
F -1.671 -4.010 -2.048
C 1.802 1.144 1.284
C -0.798 -1.907 -0.469

Structure: C=CC/C(=N\O)c1ccc(C(F)(F)F)cc1